**Reaction thermochemistry, calculated (isolated molecules, 298.15 K, from a machine-learned potential, ±0.03 eV)**

reaction,ΔH (eV)
CC(=O)Oc1nccc([SiH3])n1 + chlorine (ClCl) -> CC(=O)Oc1nc([SiH3])cc(Cl)n1 + hydrogen chloride (Cl),-1.317
CC(=O)Oc1nccc([SiH3])n1 + methane (C) -> ethane (CC) + O=COc1nccc([SiH3])n1,0.463
CC(=O)Oc1nccc([SiH3])n1 + water (O) -> acetic acid (CC(=O)O) + Oc1nccc([SiH3])n1,-0.331
CC(=O)Oc1nccc([SiH3])n1 + chlorine (ClCl) -> O=C(CCl)Oc1nccc([SiH3])n1 + hydrogen chloride (Cl),-0.977
C=Cc1coc(CO)n1 + hydrogen chloride (Cl) -> OCc1nc(CCCl)co1,-0.543
C=Cc1coc(CO)n1 + hydrogen bromide (Br) -> OCc1nc(CCBr)co1,-0.639
C=Cc1coc(CO)n1 + methane (C) -> ethylene (C=C) + Cc1coc(CO)n1,0.297
C=Cc1coc(CO)n1 + water (O) -> CC(O)c1coc(CO)n1,-0.382
O=NC(C[SiH3])c1ccncc1 + methane (C) -> CC(N=O)c1ccncc1 + C[SiH3],0.021
O=NC(C[SiH3])c1ccncc1 + chlorine (ClCl) -> O=NC(Cl)(C[SiH3])c1ccncc1 + hydrogen chloride (Cl),-1.192
O=NC(C[SiH3])c1ccncc1 + chlorine (ClCl) -> O=NC(C[SiH3])c1ccncc1Cl + hydrogen chloride (Cl),-1.213
O=NC(C[SiH3])c1ccncc1 + chlorine (ClCl) -> O=NC(C[SiH3])c1ccnc(Cl)c1 + hydrogen chloride (Cl),-1.327
CC(C)c1nnco1 + chlorine (ClCl) -> CC(C)c1nnc(Cl)o1 + hydrogen chloride (Cl),-1.073
CC(C)c1nnco1 + methane (C) -> propane (CCC) + Cc1nnco1,0.157
CC(C)c1nnco1 + methane (C) -> ethane (CC) + CCc1nnco1,0.175
CC(C)c1nnco1 + nitric acid (O[N+](=O)[O-]) -> CC(C)c1nnc([N+](=O)[O-])o1 + water (O),-0.727
CCc1ccnc(OC(C)=O)n1 + methane (C) -> ethane (CC) + CCc1ccnc(OC=O)n1,0.454
CCc1ccnc(OC(C)=O)n1 + water (O) -> acetic acid (CC(=O)O) + CCc1ccnc(O)n1,-0.323
CCc1ccnc(OC(C)=O)n1 + chlorine (ClCl) -> CC(=O)Oc1nccc(CCCl)n1 + hydrogen chloride (Cl),-1.236
CCc1ccnc(OC(C)=O)n1 + chlorine (ClCl) -> CC(=O)Oc1nccc(C(C)Cl)n1 + hydrogen chloride (Cl),-1.264
c1ccc(-c2cccnc2C2CC2)cc1 + chlorine (ClCl) -> ClC1(c2ncccc2-c2ccccc2)CC1 + hydrogen chloride (Cl),-1.126
c1ccc(-c2cccnc2C2CC2)cc1 + nitric acid (O[N+](=O)[O-]) -> O=[N+]([O-])c1cccc(-c2cccnc2C2CC2)c1 + water (O),-1.314
c1ccc(-c2cccnc2C2CC2)cc1 + hydrogen ([H][H]) -> CCCc1ncccc1-c1ccccc1,-1.477
c1ccc(-c2cccnc2C2CC2)cc1 + hydrogen ([H][H]) -> CC(C)c1ncccc1-c1ccccc1,-1.528